Computed vibrations (isolated molecules, harmonic)

N/N=C/[C@H]1CO1, C3H6N2O:

Vibrational wavenumbers, cm⁻¹: 109, 201, 208, 388, 433, 469, 523, 748, 839, 874, 919, 963, 1099, 1126, 1158, 1168, 1206, 1259, 1267, 1358, 1462, 1530, 1665, 1699, 3057, 3110, 3171, 3207, 3470, 3634
Zero-point energy: 60.5 kcal/mol
Entropy at 298.15 K (vibrations below 60 cm^-1 counted as 60): 324.4 J/(mol K)
Rotational constants (GHz): 15.859, 1.698, 1.684

C=CC/C=C/N(C)CC=C, C9H15N:

Vibrational wavenumbers, cm⁻¹: 37, 54, 68, 86, 122, 152, 199, 248, 283, 315, 352, 397, 421, 440, 493, 550, 652, 697, 811, 859, 908, 928, 930, 943, 952, 963, 974, 1020, 1022, 1073, 1095, 1140, 1146, 1153, 1226, 1245, 1271, 1305, 1315, 1320, 1331, 1364, 1387, 1404, 1455, 1456, 1463, 1480, 1485, 1493, 1520, 1688, 1691, 1707, 2987, 3019, 3035, 3065, 3083, 3085, 3129, 3138, 3138, 3143, 3150, 3152, 3178, 3232, 3233
Zero-point energy: 138.5 kcal/mol
Entropy at 298.15 K (vibrations below 60 cm^-1 counted as 60): 452.6 J/(mol K)
Rotational constants (GHz): 3.721, 0.466, 0.451

CN(C)[C@H](O)C(=O)Cc1ccc(Cl)cc1, C11H14ClNO2:

Vibrational wavenumbers, cm⁻¹: 21, 38, 47, 72, 96, 130, 153, 228, 232, 248, 266, 289, 320, 360, 374, 389, 402, 416, 456, 475, 514, 548, 601, 642, 678, 687, 742, 813, 843, 844, 881, 898, 950, 967, 984, 1037, 1070, 1074, 1087, 1118, 1120, 1120, 1156, 1193, 1198, 1204, 1224, 1246, 1280, 1310, 1315, 1322, 1340, 1391, 1439, 1443, 1448, 1463, 1477, 1489, 1502, 1515, 1529, 1531, 1621, 1646, 1766, 3000, 3006, 3035, 3065, 3081, 3084, 3119, 3122, 3128, 3179, 3189, 3211, 3213, 3715
Zero-point energy: 147.9 kcal/mol
Entropy at 298.15 K (vibrations below 60 cm^-1 counted as 60): 515.4 J/(mol K)
Rotational constants (GHz): 1.024, 0.267, 0.240